# Proton affinities, calculated (isolated molecules, 298.15 K, ±0.02 eV)

## BCOC

{"ion_formed": "BC[OH+]C", "atom": "O", "proton_affinity_ev": 8.277}

## CC(C)CC=CC(=O)CCl

{"ion_formed": "CC(C)CC=CC(=[OH+])CCl", "atom": "O", "proton_affinity_ev": 8.899}

## CC(=O)C1CCCC(C(C)C)O1

{"ion_formed": "CC(=O)C1CCCC(C(C)C)[OH+]1", "atom": "O", "proton_affinity_ev": 8.983}